Calculated bond strengths (isolated molecules, 298.15 K, from a machine-learned potential, ±3 kJ/mol)

O=[N+]([O-])NC1CCCC1C(F)(F)F:

| bond | radicals formed | bond dissociation enthalpy (kJ/mol) |
| --- | --- | --- |
| C-N | [NH][N+](=O)[O-] + FC(F)(F)C1[CH]CCC1 | 369 |
| C-C | O=[N+]([O-])NC1[CH]CCC1 + F[C](F)F | 409 |
| C-F | O=[N+]([O-])NC1CCCC1[C](F)F + [F] (fluorine atom) | 535 |
| N-H | O=[N+]([O-])[N]C1CCCC1C(F)(F)F + [H] (hydrogen atom) | 419 |
| C-H | O=[N+]([O-])N[C]1CCCC1C(F)(F)F + [H] (hydrogen atom) | 392 |
| C-H | O=[N+]([O-])NC1[CH]CCC1C(F)(F)F + [H] (hydrogen atom) | 409 |
| C-H | O=[N+]([O-])NC1C[CH]CC1C(F)(F)F + [H] (hydrogen atom) | 408 |
| C-H | O=[N+]([O-])NC1CC[CH]C1C(F)(F)F + [H] (hydrogen atom) | 410 |
| C-H | O=[N+]([O-])NC1CCC[C]1C(F)(F)F + [H] (hydrogen atom) | 415 |
| N-N | O=[N+][O-] + [NH]C1CCCC1C(F)(F)F | 208 |

N#Cc1ccc([N+](=O)[O-])cc1-c1ccccc1:

| bond | radicals formed | bond dissociation enthalpy (kJ/mol) |
| --- | --- | --- |
| C-C | [C]#N + O=[N+]([O-])c1cc[c]c(-c2ccccc2)c1 | 549 |
| C-C | N#Cc1[c]cc([N+](=O)[O-])cc1 + [c]1ccccc1 (phenyl radical) | 503 |
| C-H | N#Cc1[c]cc([N+](=O)[O-])cc1-c1ccccc1 + [H] (hydrogen atom) | 481 |
| C-H | N#Cc1c[c]c([N+](=O)[O-])cc1-c1ccccc1 + [H] (hydrogen atom) | 488 |
| C-H | N#Cc1ccc([N+](=O)[O-])[c]c1-c1ccccc1 + [H] (hydrogen atom) | 486 |
| C-H | N#Cc1ccc([N+](=O)[O-])cc1-c1[c]cccc1 + [H] (hydrogen atom) | 472 |
| C-H | N#Cc1ccc([N+](=O)[O-])cc1-c1c[c]ccc1 + [H] (hydrogen atom) | 473 |
| C-H | N#Cc1ccc([N+](=O)[O-])cc1-c1cc[c]cc1 + [H] (hydrogen atom) | 474 |
| C-N | N#Cc1cc[c]cc1-c1ccccc1 + O=[N+][O-] | 300 |